Computed reaction energies (isolated molecules, 298.15 K, ±2 to 5 kJ/mol)

reaction: heat of reaction (kJ/mol)
O=Cc1cc(O)on1 + ClCl = O=Cc1noc(O)c1Cl + Cl: -93
O=Cc1cc(O)on1 + OO = O=C(O)c1cc(O)on1 + O: -357
O=Cc1cc(O)on1 + C = C=O + Cc1cc(O)on1: 30
O=Cc1cc(O)on1 + O[N+](=O)[O-] = O=Cc1noc(O)c1[N+](=O)[O-] + O: -99
O=Cc1cc(O)on1 + C#N = N#CC(O)c1cc(O)on1: -44
O=Cc1cc(O)on1 + O = Oc1cc(C(O)O)no1: -24
O=Cc1cc(O)on1 + [H][H] = OCc1cc(O)on1: -74
O=Cc1cc(O)on1 + NO = ON=Cc1cc(O)on1 + O: -63
Fc1ccc(N2CCCO2)cc1 + O[N+](=O)[O-] = O=[N+]([O-])c1cc(F)ccc1N1CCCO1 + O: -99
Fc1ccc(N2CCCO2)cc1 + ClCl = Fc1ccc(N2CCCO2)c(Cl)c1 + Cl: -114
Fc1ccc(N2CCCO2)cc1 + ClCl = Fc1ccc(N2CCC(Cl)O2)cc1 + Cl: -138
Fc1ccc(N2CCCO2)cc1 + O[N+](=O)[O-] = O=[N+]([O-])c1cc(N2CCCO2)ccc1F + O: -100
Fc1ccc(N2CCCO2)cc1 + ClCl = Fc1ccc(N2CC(Cl)CO2)cc1 + Cl: -118
Fc1ccc(N2CCCO2)cc1 + ClCl = Fc1ccc(N2CCCO2)cc1Cl + Cl: -112
C=Cc1cccc(S(=O)(=O)NCCl)c1 + O = C=Cc1cccc(S(=O)(=O)NCO)c1 + Cl: 4
C=Cc1cccc(S(=O)(=O)NCCl)c1 + O = O=S(=O)(NCCl)c1cccc(CCO)c1: -36
C=Cc1cccc(S(=O)(=O)NCCl)c1 + C = C=C + Cc1cccc(S(=O)(=O)NCCl)c1: 28
C=Cc1cccc(S(=O)(=O)NCCl)c1 + Cl = O=S(=O)(NCCl)c1cccc(CCCl)c1: -53
C=Cc1cccc(S(=O)(=O)NCCl)c1 + ClCl = C=Cc1cccc(S(=O)(=O)NCCl)c1Cl + Cl: -109
C=Cc1cccc(S(=O)(=O)NCCl)c1 + Cl = CC(Cl)c1cccc(S(=O)(=O)NCCl)c1: -58
C=Cc1cccc(S(=O)(=O)NCCl)c1 + Br = CC(Br)c1cccc(S(=O)(=O)NCCl)c1: -68
C=Cc1cccc(S(=O)(=O)NCCl)c1 + O[N+](=O)[O-] = C=Cc1ccc([N+](=O)[O-])c(S(=O)(=O)NCCl)c1 + O: -89
O=C(c1ccccc1)N(C(=O)n1cccn1)c1ncc[nH]1 + O = O=C(Nc1ncc[nH]1)n1cccn1 + O=C(O)c1ccccc1: -76
O=C(c1ccccc1)N(C(=O)n1cccn1)c1ncc[nH]1 + O[N+](=O)[O-] = O=C(c1ccccc1)N(C(=O)n1nccc1[N+](=O)[O-])c1ncc[nH]1 + O: -75
O=C(c1ccccc1)N(C(=O)n1cccn1)c1ncc[nH]1 + ClCl = O=C(c1ccccc1Cl)N(C(=O)n1cccn1)c1ncc[nH]1 + Cl: -113
O=C(c1ccccc1)N(C(=O)n1cccn1)c1ncc[nH]1 + O = O=C(Nc1ncc[nH]1)c1ccccc1 + O=C(O)n1cccn1: -64
O=C(c1ccccc1)N(C(=O)n1cccn1)c1ncc[nH]1 + O[N+](=O)[O-] = O=C(c1ccccc1)N(C(=O)n1ccc([N+](=O)[O-])n1)c1ncc[nH]1 + O: -103
O=C(c1ccccc1)N(C(=O)n1cccn1)c1ncc[nH]1 + ClCl = O=C(c1ccccc1)N(C(=O)n1cccn1)c1ncc(Cl)[nH]1 + Cl: -107
O=C(c1ccccc1)N(C(=O)n1cccn1)c1ncc[nH]1 + C = Cc1ccccc1 + O=CN(C(=O)n1cccn1)c1ncc[nH]1: 24
COc1cc2cccc(S(C)(=O)=O)c2[nH]1 + O[N+](=O)[O-] = COc1cc2c([N+](=O)[O-])ccc(S(C)(=O)=O)c2[nH]1 + O: -127
COc1cc2cccc(S(C)(=O)=O)c2[nH]1 + ClCl = CS(=O)(=O)c1cccc2cc(OCCl)[nH]c12 + Cl: -121
COc1cc2cccc(S(C)(=O)=O)c2[nH]1 + ClCl = COc1cc2cccc(S(=O)(=O)CCl)c2[nH]1 + Cl: -99
COc1cc2cccc(S(C)(=O)=O)c2[nH]1 + ClCl = COc1cc2c(Cl)ccc(S(C)(=O)=O)c2[nH]1 + Cl: -126
COc1cc2cccc(S(C)(=O)=O)c2[nH]1 + ClCl = COc1[nH]c2c(S(C)(=O)=O)cccc2c1Cl + Cl: -100
COc1cc2cccc(S(C)(=O)=O)c2[nH]1 + O[N+](=O)[O-] = COc1cc2cc([N+](=O)[O-])cc(S(C)(=O)=O)c2[nH]1 + O: -128
CC(C)(C)N1CCC(O)CC1=O + C = CC + CC(C)N1CCC(O)CC1=O: 3
CC(C)(C)N1CCC(O)CC1=O = CC(C)(C)N1CCC=CC1=O + O: 35
CC(C)(C)N1CCC(O)CC1=O = CC(C)(C)N1CCC(=O)CC1=O + [H][H]: 68
CC(C)(C)N1CCC(O)CC1=O + ClCl = CC(C)(C)N1CCC(O)C(Cl)C1=O + Cl: -116
CC(C)(C)N1CCC(O)CC1=O = CC(C)(C)N1CC=CCC1=O + O: 42
CC(C)(C)N1CCC(O)CC1=O + ClCl = CC(C)(C)N1CC(Cl)C(O)CC1=O + Cl: -129